## Calculated enthalpies of isomers of C6H4F6O2 (gas phase, 298.15 K, ±0.6 kcal/mol)

isomer	ΔH relative to the lowest isomer listed (kcal/mol)
O=C1O[C@H](C(F)(F)F)C[C@H]1C(F)(F)F	0.0
O=C(CC(F)(F)F)C(=O)CC(F)(F)F	14.4
O=C(CCC(=O)C(F)(F)F)C(F)(F)F	22.3
O=C[C@H](/C=C/C(F)(F)F)OC(F)(F)F	32.0